Bond strengths of O=[N+]([O-])c1ncc(C(F)(F)F)cn1, calculated (isolated molecules, 298.15 K, from a machine-learned potential, ±2 kJ/mol)

bond: radicals formed; bond dissociation enthalpy (kJ/mol)
- C-N: O=[N+][O-] + FC(F)(F)c1cn[c]nc1; 260
- C-C: O=[N+]([O-])c1nc[c]cn1 + F[C](F)F; 456
- C-H: O=[N+]([O-])c1n[c]c(C(F)(F)F)cn1 + [H]; 456
- C-F: O=[N+]([O-])c1ncc([C](F)F)cn1 + [F]; 488